Computed enthalpies of isomers (isolated molecules, 298.15 K):

C6H11NO (±0.18 kcal/mol)

isomer,relative enthalpy (kcal/mol)
C=CC/C=N/COC,0.0
C=CC/C=N\COC,3.3

C6H10N2 (±0.4 kcal/mol)

isomer,relative enthalpy (kcal/mol)
CCc1cn(C)cn1,0.0
CC(C)c1cn[nH]c1,8.3
C=C(C)[C@H](C#N)CN,16.2
C/C(=C\CN)CC#N,17.1
C=CN(C)CCC#N,24.3
CCN1C=CNC=C1,31.5
C=C(C)[C@H]1CCN=N1,36.5
[N-]=[N+]=CC1CCCC1,37.5

C19H22N4O (±1 kcal/mol)

isomer,relative enthalpy (kcal/mol)
CC(C)c1ccc(N(C)CNC(=O)Nc2ccccc2)cc1C#N,0.0
Cc1ncccc1C[C@H](NCc1ccccc1)[C@@H](O)n1ccnc1,19.3
c1ccc2cc(CCC3(OCc4cn[nH]n4)CCCC3)ncc2c1,31.0
CNNc1cc2c(CC(=O)C3CCC3)c3cnccc3c(C)c2[nH]1,44.1
CCOc1[nH]cc(CN)c1/C=C/CCc1cnnc2ccccc12,53.6

C15H17F3 (±0.3 kcal/mol)

isomer,relative enthalpy (kcal/mol)
CC(C)(C)/C=C/C=C/c1ccc(C(F)(F)F)cc1,0.0
CC(C)(C)/C=C/C=C\c1ccc(C(F)(F)F)cc1,2.2
CC(C)(C)/C=C\C=C\c1ccc(C(F)(F)F)cc1,4.0
CC(C)(C)/C=C\C=C/c1ccc(C(F)(F)F)cc1,6.7

C11H16O (±0.2 kcal/mol)

isomer,relative enthalpy (kcal/mol)
C#C[C@H]1C[C@H]2CCCCO[C@H]2C1,0.0
C#C[C@H]1C[C@@H]2CCCCO[C@@H]2C1,0.4
C#C[C@H]1C[C@H]2CCCCO[C@@H]2C1,2.2
C#C[C@H]1C[C@@H]2CCCCO[C@H]2C1,2.6

C6H13Br (±0.3 kcal/mol)

isomer,relative enthalpy (kcal/mol)
CCCC(C)(C)Br,0.0
C[C@H](Br)C(C)(C)C,0.4
CC[C@H](Br)C(C)C,1.5
CCC(C)(C)CBr,1.9
CC(C)(C)CCBr,2.5
CCC[C@H](Br)CC,2.5
CCCC[C@H](C)Br,2.7
CC(C)[C@H](C)CBr,3.5
CCC[C@H](C)CBr,3.9
CC(C)CCCBr,4.3
CC[C@H](C)CCBr,4.7
CCCCCCBr,5.6

C6H15O3PS (±0.2 kcal/mol)

isomer,relative enthalpy (kcal/mol)
CP(C)C[C@H](O)[C@@H](O)[S@@](C)=O,0.0
CP(C)C[C@H](O)[C@H](O)[S@](C)=O,0.9
CP(C)C[C@H](O)[C@H](O)[S@@](C)=O,1.3
CP(C)C[C@H](O)[C@@H](O)[S@](C)=O,1.4

C6H14N2 (±0.4 kcal/mol)

isomer,relative enthalpy (kcal/mol)
N[C@H]1CCCC[C@@H]1N,0.0
N[C@@H]1CC[C@@H](N)CC1,0.7
N[C@H]1CCC[C@@H](N)C1,1.0
NC[C@H]1CCC[C@@H]1N,7.6
NC[C@H]1CC[C@H](N)C1,8.7
NC[C@H]1CC[C@@H]1CN,26.3
CN(C)[C@H]1CC[C@@H]1N,34.0
CN(C)[C@H]1C[C@@H]1CN,39.1